Enthalpies of homolysis of C#CCC1OC1C(C)C, calculated (gas phase, 298.15 K, some bonds left out, machine-learned potential, ±0.02 eV)

bond,radicals formed,enthalpy of homolysis (eV)
C-C,[C]#C + [CH2]C1OC1C(C)C,5.310
C-C,C#C[CH2] + CC(C)C1[CH]O1,3.681
C-C,C#CCC1[CH]O1 + C[CH]C,4.153
C-H,[C]#CCC1OC1C(C)C + [H],5.784
C-H,C#C[CH]C1OC1C(C)C + [H],3.801
C-H,C#CC[C]1OC1C(C)C + [H],4.490
C-H,C#CCC1O[C]1C(C)C + [H],4.459
C-H,C#CCC1OC1[C](C)C + [H],4.125
C-H,C#CCC1OC1C([CH2])C + [H],4.426